# Reaction enthalpies from bond strengths, computed (isolated molecules, 298.15 K, bond dissociation enthalpies in kJ/mol, ±2 kJ/mol)

O=C(O)Cc1ccc(S)o1 + hydrogen, [H][H] → formic acid, O=CO + Cc1ccc(S)o1: ΔH -24 kJ/mol
  broken: C-C in O=C(O)Cc1ccc(S)o1 315, H-H in hydrogen, [H][H] 435
  formed: C-H in formic acid, O=CO 412, C-H in Cc1ccc(S)o1 362

COCCCC(F)(F)F + hydrogen, [H][H] → CCCC(F)(F)F + methanol, CO: ΔH -67 kJ/mol
  broken: C-O in COCCCC(F)(F)F 362, H-H in hydrogen, [H][H] 435
  formed: C-H in CCCC(F)(F)F 426, O-H in methanol, CO 438

O=C(CCl)OO + ammonia, N → NC(=O)CCl + hydrogen peroxide, OO: ΔH -4 kJ/mol
  broken: C-O in O=C(CCl)OO 331, N-H in ammonia, N 449
  formed: C-N in NC(=O)CCl 420, O-H in hydrogen peroxide, OO 364

C=Cc1cccc(NCC#N)c1 + bromine, BrBr → C=CBr + N#CCNc1cccc(Br)c1: ΔH 1 kJ/mol
  broken: C-C in C=Cc1cccc(NCC#N)c1 486, Br-Br in bromine, BrBr 192
  formed: C-Br in C=CBr 334, C-Br in N#CCNc1cccc(Br)c1 343